**Geometry, computed (isolated molecules, Å, at the energy minimum)**

**CC(C)(C)[C@@H]1NCC[C@H]1Nc1cnccc1C(=O)Nc1c[nH]nn1, C16H23N7O**

47
CC(C)(C)[C@@H]1NCC[C@H]1Nc1cnccc1C(=O)Nc1c[nH]nn1 C16H23N7O
H 1.9706 3.9778 -1.7619
N 1.0847 -2.8203 5.4682
N -3.8838 -1.4023 0.3885
H 2.4233 2.7222 -2.9239
N 1.1839 0.4537 -3.4159
H 0.1290 3.5660 -0.1311
H 0.4052 -0.4097 0.1838
H -0.7847 -2.5705 3.8447
C 2.3167 -1.3927 4.2773
O 0.8445 -0.5783 2.0292
H -0.3495 3.9675 -2.5960
H -1.5275 -1.4756 -3.0561
C 0.0782 -0.3088 -4.0081
C -2.7695 -1.0934 -0.2581
H -1.3163 2.5011 -2.6628
C -1.4935 -0.9913 0.3410
H 2.0111 -0.1258 -3.4212
C 0.6593 2.2556 -1.7602
H 0.8188 2.0318 0.4020
N -0.3900 -0.6575 -0.3859
C 2.0342 2.9008 -1.9224
C 0.8108 0.7430 -2.0159
C 1.0991 -2.0188 4.3739
C -0.3021 2.8907 -2.7625
N -0.0348 -1.9567 3.5783
H -4.7276 -1.8733 2.2119
C -1.4199 -1.2832 1.7213
H -2.8731 -0.9147 -1.3194
H -0.6602 0.3889 -4.4099
N 2.9777 -1.8741 5.3578
C 0.1603 2.4951 -0.3357
C -3.8030 -1.6422 1.7024
H 2.7249 -0.6970 3.5735
H -2.6080 -1.7710 3.4573
C -0.5214 -1.1069 -2.8584
N 2.2398 -2.7276 6.0671
C -2.6038 -1.5976 2.3897
C -0.1172 -1.2288 2.4321
H 0.4365 -0.9227 -4.8317
H -0.8450 2.0996 -0.1828
H 1.6104 0.3880 -1.3562
H 0.0417 2.7161 -3.7814
C -0.4615 -0.0899 -1.7159
H 0.1169 -1.9571 -2.6100
H 2.7414 2.4939 -1.1966
H 3.9119 -1.6667 5.6617
H -1.3383 0.5629 -1.7815

Rotational constants (GHz): 0.347, 0.131, 0.107

**CS[C@@H](N)C(=O)OCN(C)C, C6H14N2O2S**

25
CS[C@@H](N)C(=O)OCN(C)C C6H14N2O2S
H -1.6628 0.7691 -0.7463
O 0.3070 0.1616 -0.5301
C -1.0036 -2.3078 2.4565
H 0.4345 2.5747 0.6645
H -1.7522 -1.8764 1.7975
H -0.8744 -3.3631 2.2272
H -0.7657 0.5197 -2.2664
O -1.0079 -1.6559 -0.6715
C 0.8389 2.5806 -2.0209
N -0.3800 2.2923 -1.2845
H 1.6026 -3.7000 0.9237
H -1.3270 -2.2119 3.4900
H 1.9789 -1.2784 0.4857
C 1.0219 -1.7843 0.5948
H 0.1993 -3.5499 0.0672
H -0.3087 3.9963 -0.0935
C -0.3885 2.9176 0.0277
H -1.3293 2.6957 0.5282
S 0.5647 -1.4293 2.3426
N 1.1222 -3.1631 0.2157
C -0.7179 0.9271 -1.2596
C -0.0039 -1.1051 -0.2831
H 1.7370 2.2214 -1.5062
H 0.7892 2.1123 -3.0023
H 0.9255 3.6570 -2.1571

Rotational constants (GHz): 1.674, 0.496, 0.456